Electron affinities of radicals (calculated, isolated molecules, 298.15 K, machine-learned potential, ±0.02 eV):

radical: anion | electron affinity (eV)
- [NH]Cc1cncc(Cl)c1: [NH-]Cc1cncc(Cl)c1 | 1.454
- N#CCC(=O)[CH]C1CC1: N#CCC(=O)[CH-]C1CC1 | 2.142
- CC(C)c1cc([O])cc(C(C)(C)C)c1: CC(C)c1cc([O-])cc(C(C)(C)C)c1 | 2.240
- CSC1CC([S])CCC1Cl: CSC1CC([S-])CCC1Cl | 2.320
- [CH2]C(=O)OC=CC(=O)OCC(C)(C)C: [CH2-]C(=O)OC=CC(=O)OCC(C)(C)C | 2.630
- [CH2]C(=O)c1nc(S(C)(=O)=O)co1: [CH2-]C(=O)c1nc(S(C)(=O)=O)co1 | 2.673
- [CH2]S(=O)(=O)c1coc(C(C)=O)n1: [CH2-]S(=O)(=O)c1coc(C(C)=O)n1 | 2.739
- N#C[CH]C(=O)CC1CC1: N#C[CH-]C(=O)CC1CC1 | 2.887
- Cn1ncc(C([O])=O)n1: Cn1ncc(C(=O)[O-])n1 | 3.667
- N#CC1=Nc2ccc(C#N)cc2[N]1: N#Cc1ccc2nc(C#N)[n-]c2c1 | 4.521